Calculated conformers (gas phase, atoms numbered as in the SMILES, hydrogens last, machine-learned potential, ±0.1 kcal/mol)

C=C(CO/C=C/C#N)C(=O)OC:

{"conformer": "1", "shape": "C1-C2-C3-O4 0°; C2-C3-O4-C5 -180°; C3-O4-C5-C6 0°; C1-C2-C9-O10 179°; C2-C9-O11-C12 180°", "energy_above_the_lowest_kcal_per_mol": 0.00}
{"conformer": "2", "shape": "C1-C2-C3-O4 -1°; C2-C3-O4-C5 -180°; C3-O4-C5-C6 0°; C1-C2-C9-O10 0°; C2-C9-O11-C12 180°", "energy_above_the_lowest_kcal_per_mol": 0.61}
{"conformer": "3", "shape": "C1-C2-C3-O4 -7°; C2-C3-O4-C5 -81°; C3-O4-C5-C6 4°; C1-C2-C9-O10 177°; C2-C9-O11-C12 179°", "energy_above_the_lowest_kcal_per_mol": 0.70}
{"conformer": "4", "shape": "C1-C2-C3-O4 -42°; C2-C3-O4-C5 -76°; C3-O4-C5-C6 -1°; C1-C2-C9-O10 166°; C2-C9-O11-C12 178°", "energy_above_the_lowest_kcal_per_mol": 1.09}
{"conformer": "5", "shape": "C1-C2-C3-O4 -109°; C2-C3-O4-C5 -176°; C3-O4-C5-C6 -1°; C1-C2-C9-O10 -166°; C2-C9-O11-C12 -179°", "energy_above_the_lowest_kcal_per_mol": 1.14}

C=C(CO/C=C\C#N)C(C)=O:

{"conformer": "1", "shape": "C1-C2-C3-O4 2°; C2-C3-O4-C5 -178°; C3-O4-C5-C6 -176°; C1-C2-C9-C10 -1°", "energy_above_the_lowest_kcal_per_mol": 0.00}
{"conformer": "2", "shape": "C1-C2-C3-O4 -12°; C2-C3-O4-C5 -79°; C3-O4-C5-C6 5°; C1-C2-C9-C10 14°", "energy_above_the_lowest_kcal_per_mol": 0.00}
{"conformer": "3", "shape": "C1-C2-C3-O4 -5°; C2-C3-O4-C5 -84°; C3-O4-C5-C6 165°; C1-C2-C9-C10 0°", "energy_above_the_lowest_kcal_per_mol": 0.18}
{"conformer": "4", "shape": "C1-C2-C3-O4 104°; C2-C3-O4-C5 104°; C3-O4-C5-C6 -180°; C1-C2-C9-C10 -7°", "energy_above_the_lowest_kcal_per_mol": 0.49}

C=C(CO/C=C\C#N)C(F)F:

{"conformer": "1", "shape": "C1-C2-C3-O4 -12°; C2-C3-O4-C5 -80°; C3-O4-C5-C6 1°; C1-C2-C9-F10 -12°", "energy_above_the_lowest_kcal_per_mol": 0.00}
{"conformer": "2", "shape": "C1-C2-C3-O4 -9°; C2-C3-O4-C5 -80°; C3-O4-C5-C6 167°; C1-C2-C9-F10 -125°", "energy_above_the_lowest_kcal_per_mol": 0.33}
{"conformer": "3", "shape": "C1-C2-C3-O4 1°; C2-C3-O4-C5 -177°; C3-O4-C5-C6 -177°; C1-C2-C9-F10 -121°", "energy_above_the_lowest_kcal_per_mol": 0.57}
{"conformer": "4", "shape": "C1-C2-C3-O4 -125°; C2-C3-O4-C5 -177°; C3-O4-C5-C6 -4°; C1-C2-C9-F10 -124°", "energy_above_the_lowest_kcal_per_mol": 1.02}
{"conformer": "5", "shape": "C1-C2-C3-O4 133°; C2-C3-O4-C5 -72°; C3-O4-C5-C6 -16°; C1-C2-C9-F10 132°", "energy_above_the_lowest_kcal_per_mol": 1.09}

C=C(CO/C=C/C#N)OC(C)=O:

{"conformer": "1", "shape": "C1-C2-C3-O4 -7°; C2-C3-O4-C5 -81°; C3-O4-C5-C6 5°; C1-C2-O9-C10 108°; C2-O9-C10-C11 -180°", "energy_above_the_lowest_kcal_per_mol": 0.00}
{"conformer": "2", "shape": "C1-C2-C3-O4 125°; C2-C3-O4-C5 179°; C3-O4-C5-C6 0°; C1-C2-O9-C10 124°; C2-O9-C10-C11 174°", "energy_above_the_lowest_kcal_per_mol": 1.24}
{"conformer": "3", "shape": "C1-C2-C3-O4 -129°; C2-C3-O4-C5 -177°; C3-O4-C5-C6 -1°; C1-C2-O9-C10 -129°; C2-O9-C10-C11 -174°", "energy_above_the_lowest_kcal_per_mol": 1.27}
{"conformer": "4", "shape": "C1-C2-C3-O4 -34°; C2-C3-O4-C5 -73°; C3-O4-C5-C6 3°; C1-C2-O9-C10 -128°; C2-O9-C10-C11 180°", "energy_above_the_lowest_kcal_per_mol": 1.39}

C=C(CO/C=C\C#N)OC(C)=O:

{"conformer": "1", "shape": "C1-C2-C3-O4 136°; C2-C3-O4-C5 -71°; C3-O4-C5-C6 152°; C1-C2-O9-C10 132°; C2-O9-C10-C11 168°", "energy_above_the_lowest_kcal_per_mol": 0.00}
{"conformer": "2", "shape": "C1-C2-C3-O4 -20°; C2-C3-O4-C5 -72°; C3-O4-C5-C6 174°; C1-C2-O9-C10 108°; C2-O9-C10-C11 179°", "energy_above_the_lowest_kcal_per_mol": 0.19}
{"conformer": "3", "shape": "C1-C2-C3-O4 -30°; C2-C3-O4-C5 -78°; C3-O4-C5-C6 -5°; C1-C2-O9-C10 -143°; C2-O9-C10-C11 -171°", "energy_above_the_lowest_kcal_per_mol": 0.68}
{"conformer": "4", "shape": "C1-C2-C3-O4 -127°; C2-C3-O4-C5 72°; C3-O4-C5-C6 176°; C1-C2-O9-C10 86°; C2-O9-C10-C11 172°", "energy_above_the_lowest_kcal_per_mol": 1.07}
{"conformer": "5", "shape": "C1-C2-C3-O4 134°; C2-C3-O4-C5 -73°; C3-O4-C5-C6 -14°; C1-C2-O9-C10 122°; C2-O9-C10-C11 174°", "energy_above_the_lowest_kcal_per_mol": 1.11}

C=C(CO/C=C/C#N)OC(F)(F)F:

{"conformer": "1", "shape": "C1-C2-C3-O4 0°; C2-C3-O4-C5 180°; C3-O4-C5-C6 0°; C1-C2-O9-C10 0°; C2-O9-C10-F11 -180°", "energy_above_the_lowest_kcal_per_mol": 0.00}
{"conformer": "2", "shape": "C1-C2-C3-O4 -114°; C2-C3-O4-C5 -179°; C3-O4-C5-C6 -1°; C1-C2-O9-C10 6°; C2-O9-C10-F11 58°", "energy_above_the_lowest_kcal_per_mol": 0.22}
{"conformer": "3", "shape": "C1-C2-C3-O4 -8°; C2-C3-O4-C5 -82°; C3-O4-C5-C6 6°; C1-C2-O9-C10 -4°; C2-O9-C10-F11 -59°", "energy_above_the_lowest_kcal_per_mol": 0.39}
{"conformer": "4", "shape": "C1-C2-C3-O4 116°; C2-C3-O4-C5 -70°; C3-O4-C5-C6 174°; C1-C2-O9-C10 -6°; C2-O9-C10-F11 -58°", "energy_above_the_lowest_kcal_per_mol": 1.06}
{"conformer": "5", "shape": "C1-C2-C3-O4 5°; C2-C3-O4-C5 -178°; C3-O4-C5-C6 -1°; C1-C2-O9-C10 126°; C2-O9-C10-F11 -166°", "energy_above_the_lowest_kcal_per_mol": 1.29}